**Reaction enthalpies from bond strengths, calculated (gas phase, 298.15 K, bond dissociation enthalpies in kJ/mol, machine-learned potential, ±2 kJ/mol)**

N#CCN=CCCO + C (methane) -> CCCO (1-propanol) + C=NCC#N; broken C-C in N#CCN=CCCO 395, C-H in C (methane) 438; formed C-C in CCCO (1-propanol) 375, C-H in C=NCC#N 411; ΔH 833 - 786 = 47 kJ/mol

N#CCN=CCCc1ccccc1 + O (water) -> N#CCN=CCCO + c1ccccc1 (benzene); broken C-C in N#CCN=CCCc1ccccc1 433, O-H in O (water) 496; formed C-O in N#CCN=CCCO 406, C-H in c1ccccc1 (benzene) 471; ΔH 929 - 877 = 52 kJ/mol

N#CCN=CCc1ccccc1 + O (water) -> OCc1ccccc1 (benzyl alcohol) + C=NCC#N; broken C-C in N#CCN=CCc1ccccc1 335, O-H in O (water) 496; formed C-O in OCc1ccccc1 (benzyl alcohol) 340, C-H in C=NCC#N 411; ΔH 831 - 751 = 80 kJ/mol